**Computed conformers of C=Cc1ccnc(S[C@H]2CCS[C@H](S)CC2)c1C(F)(F)F (isolated molecules, atoms numbered as in the SMILES, hydrogens last, ±0.004 eV)**

conformer: shape | ΔE (eV)
1: C1-C2-C3-C4 -33°; N6-C7-S8-C9 -8°; C7-S8-C9-C10 161°; S12-C13-S14-H33 51°; C7-C17-C18-F19 132° | 0.000
2: C1-C2-C3-C4 33°; N6-C7-S8-C9 1°; C7-S8-C9-C10 156°; S12-C13-S14-H33 -159°; C7-C17-C18-F19 -9° | 0.046
3: C1-C2-C3-C4 -43°; N6-C7-S8-C9 18°; C7-S8-C9-C10 70°; S12-C13-S14-H33 -68°; C7-C17-C18-F19 -60° | 0.059
4: C1-C2-C3-C4 -44°; N6-C7-S8-C9 12°; C7-S8-C9-C10 72°; S12-C13-S14-H33 -55°; C7-C17-C18-F19 -59° | 0.071
5: C1-C2-C3-C4 -44°; N6-C7-S8-C9 10°; C7-S8-C9-C10 74°; S12-C13-S14-H33 160°; C7-C17-C18-F19 179° | 0.092